## Computed bond dissociation enthalpies (gas phase, 298.15 K, from a machine-learned potential, ±0.02 eV)

### CC(=O)C(=NO)NCc1ccon1

bond  radicals formed                                   bond dissociation enthalpy (eV)
N-O   CC(=O)C(=[N])NCc1ccon1 + hydroxyl radical ([OH])  2.705
C-N   CC(=O)C([NH])=NO + [CH2]c1ccon1                   2.954
C-H   CC(=O)C(=NO)N[CH]c1ccon1 + hydrogen atom ([H])    3.531
O-H   CC(=O)C(=N[O])NCc1ccon1 + hydrogen atom ([H])     3.703
C-C   methyl radical ([CH3]) + O=[C]C(=NO)NCc1ccon1     3.852
C-C   acetyl radical (C[C]=O) + ON=[C]NCc1ccon1         3.992
C-H   [CH2]C(=O)C(=NO)NCc1ccon1 + hydrogen atom ([H])   4.174
N-H   CC(=O)C([N]Cc1ccon1)=NO + hydrogen atom ([H])     4.201
C-C   [CH2]NC(=NO)C(C)=O + [c]1ccon1                    4.341
C-N   CC(=O)[C]=NO + [NH]Cc1ccon1                       4.380
C-H   CC(=O)C(=NO)NCc1c[c]on1 + hydrogen atom ([H])     5.136
C-H   CC(=O)C(=NO)NCc1[c]con1 + hydrogen atom ([H])     5.286

### NCCS(=O)(=O)NCBr

bond  radicals formed                              bond dissociation enthalpy (eV)
C-Br  [CH2]NS(=O)(=O)CCN + bromine atom ([Br])     2.975
N-S   NCC[S](=O)=O + [NH]CBr                       3.390
C-S   [CH2]CN + O=[S](=O)NCBr                      3.470
C-N   amino radical ([NH2]) + [CH2]CS(=O)(=O)NCBr  3.830
C-C   [CH2]N + [CH2]S(=O)(=O)NCBr                  3.849
C-N   [NH]S(=O)(=O)CCN + [CH2]Br                   4.012
C-H   N[CH]CS(=O)(=O)NCBr + hydrogen atom ([H])    4.041
C-H   NCCS(=O)(=O)N[CH]Br + hydrogen atom ([H])    4.224
C-H   NC[CH]S(=O)(=O)NCBr + hydrogen atom ([H])    4.360
N-H   [NH]CCS(=O)(=O)NCBr + hydrogen atom ([H])    4.403
N-H   NCCS(=O)(=O)[N]CBr + hydrogen atom ([H])     4.708

### CCC1CCN(N(C)C)C1

bond  radicals formed                               bond dissociation enthalpy (eV)
N-N   CCC1CC[N]C1 + C[N]C                           2.343
C-N   CCC1CCN([N]C)C1 + methyl radical ([CH3])      2.689
C-C   ethyl radical ([CH2]C) + CN(C)N1C[CH]CC1      3.752
C-C   methyl radical ([CH3]) + [CH2]C1CCN(N(C)C)C1  3.886
C-H   CCC1C[CH]N(N(C)C)C1 + hydrogen atom ([H])     3.918
C-H   CCC1[CH]N(N(C)C)CC1 + hydrogen atom ([H])     3.919
C-H   [CH2]N(C)N1CCC(CC)C1 + hydrogen atom ([H])    4.019
C-H   CC[C]1CCN(N(C)C)C1 + hydrogen atom ([H])      4.165
C-H   CCC1[CH]CN(N(C)C)C1 + hydrogen atom ([H])     4.234
C-H   C[CH]C1CCN(N(C)C)C1 + hydrogen atom ([H])     4.288
C-H   [CH2]CC1CCN(N(C)C)C1 + hydrogen atom ([H])    4.404

### COC(=O)c1ccc(SC)cn1

bond  radicals formed                                bond dissociation enthalpy (eV)
C-S   COC(=O)c1ccc([S])cn1 + methyl radical ([CH3])  2.979
C-S   COC(=O)c1cc[c]cn1 + C[S]                       3.785
C-O   methyl radical ([CH3]) + CSc1ccc(C([O])=O)nc1  3.786
C-H   [CH2]Sc1ccc(C(=O)OC)nc1 + hydrogen atom ([H])  4.098
C-H   [CH2]OC(=O)c1ccc(SC)cn1 + hydrogen atom ([H])  4.294
C-O   methoxy radical (C[O]) + CSc1ccc([C]=O)nc1     4.349
C-C   CO[C]=O + CSc1cc[c]nc1                         4.394
C-H   COC(=O)c1ccc(SC)[c]n1 + hydrogen atom ([H])    4.606
C-H   COC(=O)c1c[c]c(SC)cn1 + hydrogen atom ([H])    4.852
C-H   COC(=O)c1[c]cc(SC)cn1 + hydrogen atom ([H])    4.968